**Conformers of C=CC[C@@H](C=O)/C=C\OC(F)(F)F, computed (isolated molecules, atoms numbered as in the SMILES, hydrogens last, ±0.4 kJ/mol)**

conformer: shape, ΔE (kJ/mol)
1: C1-C2-C3-C4 -113°; C2-C3-C4-C5 -67°; C3-C4-C5-O6 -6°; C3-C4-C7-C8 145°; C7-C8-O9-C10 -166°, 0.0
2: C1-C2-C3-C4 119°; C2-C3-C4-C5 173°; C3-C4-C5-O6 2°; C3-C4-C7-C8 129°; C7-C8-O9-C10 -169°, 0.8
3: C1-C2-C3-C4 -118°; C2-C3-C4-C5 173°; C3-C4-C5-O6 4°; C3-C4-C7-C8 128°; C7-C8-O9-C10 -167°, 1.4
4: C1-C2-C3-C4 118°; C2-C3-C4-C5 -64°; C3-C4-C5-O6 129°; C3-C4-C7-C8 77°; C7-C8-O9-C10 178°, 2.0
5: C1-C2-C3-C4 117°; C2-C3-C4-C5 -65°; C3-C4-C5-O6 129°; C3-C4-C7-C8 78°; C7-C8-O9-C10 169°, 2.1